**Conformers (calculated, gas phase, atoms numbered as in the SMILES, hydrogens last, machine-learned potential, ±0.1 kcal/mol)**

CO[C@H]1CCO[C@H]1CCC[C@H]1CCN(C(F)F)[C@@H](N)S1

conformer: shape, energy above the lowest (kcal/mol)
1: C1-O2-C3-C4 82°; O6-C7-C8-C9 -165°; C7-C8-C9-C10 -76°; C8-C9-C10-C11 -178°; C9-C10-C11-C12 171°; C10 on C11 axial; C15 on N14 axial; N19 on C18 axial, 0.00
2: C1-O2-C3-C4 70°; O6-C7-C8-C9 -61°; C7-C8-C9-C10 171°; C8-C9-C10-C11 56°; C9-C10-C11-C12 61°; C10 on C11 equatorial; C15 on N14 axial; N19 on C18 equatorial, 0.91
3: C1-O2-C3-C4 -55°; O6-C7-C8-C9 -98°; C7-C8-C9-C10 82°; C8-C9-C10-C11 -65°; C9-C10-C11-C12 -180°; C10 on C11 equatorial; C15 on N14 equatorial; N19 on C18 equatorial, 1.36
4: C1-O2-C3-C4 70°; O6-C7-C8-C9 -61°; C7-C8-C9-C10 177°; C8-C9-C10-C11 -179°; C9-C10-C11-C12 173°; C10 on C11 equatorial; C15 on N14 axial; N19 on C18 equatorial, 2.16
5: C1-O2-C3-C4 83°; O6-C7-C8-C9 -176°; C7-C8-C9-C10 -177°; C8-C9-C10-C11 -176°; C9-C10-C11-C12 173°, 2.85

CO[C@H]1CCO[C@@H]1CCC[C@H]1CCN(C(F)F)[C@H](N)S1

1: C1-O2-C3-C4 72°; O6-C7-C8-C9 74°; C7-C8-C9-C10 -59°; C8-C9-C10-C11 -56°; C9-C10-C11-C12 174°; C10 on C11 axial; C15 on N14 axial; N19 on C18 equatorial, 0.00
2: C1-O2-C3-C4 72°; O6-C7-C8-C9 75°; C7-C8-C9-C10 -64°; C8-C9-C10-C11 -177°; C9-C10-C11-C12 63°, 0.51
3: C1-O2-C3-C4 171°; O6-C7-C8-C9 56°; C7-C8-C9-C10 56°; C8-C9-C10-C11 54°; C9-C10-C11-C12 57°; C10 on C11 axial; C15 on N14 axial; N19 on C18 equatorial, 1.01
4: C1-O2-C3-C4 169°; O6-C7-C8-C9 166°; C7-C8-C9-C10 -66°; C8-C9-C10-C11 -75°; C9-C10-C11-C12 73°, 1.86
5: C1-O2-C3-C4 81°; O6-C7-C8-C9 -45°; C7-C8-C9-C10 -68°; C8-C9-C10-C11 -56°; C9-C10-C11-C12 -179°, 1.99

C/N=C(\CC(C)(C)C)c1ccc(N)cc1

1: N2-C3-C4-C5 -95°; C3-C4-C5-C6 179°; N2-C3-C9-C10 -152°; C11-C12-N13-H32 26°, 0.00
2: N2-C3-C4-C5 101°; C3-C4-C5-C6 -61°; N2-C3-C9-C10 -27°; C11-C12-N13-H32 157°, 0.52

CC(=O)N/C=C/[C@H]1C[C@H]1CO

1: C1-C2-N4-C5 177°; C2-N4-C5-C6 -179°; C5-C6-C7-C8 154°; C8-C9-C10-O11 146°; C9-C10-O11-H24 -51°, 0.00
2: C1-C2-N4-C5 177°; C2-N4-C5-C6 179°; C5-C6-C7-C8 26°; C8-C9-C10-O11 151°; C9-C10-O11-H24 174°, 0.95
3: C1-C2-N4-C5 178°; C2-N4-C5-C6 179°; C5-C6-C7-C8 28°; C8-C9-C10-O11 -82°; C9-C10-O11-H24 53°, 1.15
4: C1-C2-N4-C5 -2°; C2-N4-C5-C6 -175°; C5-C6-C7-C8 -117°; C8-C9-C10-O11 156°; C9-C10-O11-H24 66°, 1.88
5: C1-C2-N4-C5 179°; C2-N4-C5-C6 -177°; C5-C6-C7-C8 -132°; C8-C9-C10-O11 22°; C9-C10-O11-H24 67°, 2.29